# Computed enthalpies of homolysis (gas phase, 298.15 K, some bonds left out, from a machine-learned potential, ±1.9 kJ/mol)

## CC(O)CC(=O)OO

bond	radicals formed	enthalpy of homolysis (kJ/mol)
O-O	CC(O)CC([O])=O + [OH]	197
C-O	CC(O)C[C]=O + [O]O	347
C-C	C[CH]O + [CH2]C(=O)OO	355
C-C	[CH3] + O=C(C[CH]O)OO	366
C-H	C[C](O)CC(=O)OO + [H]	393
C-H	CC(O)[CH]C(=O)OO + [H]	405
C-O	C[CH]CC(=O)OO + [OH]	408
O-H	CC(O)CC(=O)O[O] + [H]	408
C-H	[CH2]C(O)CC(=O)OO + [H]	431
O-H	CC([O])CC(=O)OO + [H]	454

## CC(O)CC=[N+]=[N-]

bond	radicals formed	enthalpy of homolysis (kJ/mol)
C-C	C[CH]O + [CH2]C=[N+]=[N-]	290
C-H	CC(O)[CH]C=[N+]=[N-] + [H]	318
C-C	[CH3] + [N-]=[N+]=CC[CH]O	366
C-C	[CH2]C(C)O + [CH]=[N+]=[N-]	367
C-H	C[C](O)CC=[N+]=[N-] + [H]	393
C-H	CC(O)C[C]=[N+]=[N-] + [H]	396
C-O	C[CH]CC=[N+]=[N-] + [OH]	405
C-H	[CH2]C(O)CC=[N+]=[N-] + [H]	431
O-H	CC([O])CC=[N+]=[N-] + [H]	448

## CC(O)COS(C)(=O)=O

bond	radicals formed	enthalpy of homolysis (kJ/mol)
C-S	CC(O)CO[S](=O)=O + [CH3]	332
O-S	CC(O)C[O] + C[S](=O)=O	343
C-C	[CH3] + CS(=O)(=O)OC[CH]O	354
C-C	C[CH]O + [CH2]OS(C)(=O)=O	374
C-O	[CH2]C(C)O + CS([O])(=O)=O	379
C-H	C[C](O)COS(C)(=O)=O + [H]	384
C-O	C[CH]COS(C)(=O)=O + [OH]	405
C-H	CC(O)[CH]OS(C)(=O)=O + [H]	424
C-H	[CH2]C(O)COS(C)(=O)=O + [H]	431
C-H	[CH2]S(=O)(=O)OCC(C)O + [H]	441
O-H	CC([O])COS(C)(=O)=O + [H]	455

## CC(O)CP(=O)(O)O

bond	radicals formed	enthalpy of homolysis (kJ/mol)
C-C	[CH3] + O=P(O)(O)C[CH]O	359
C-C	C[CH]O + [CH2]P(=O)(O)O	374
C-H	C[C](O)CP(=O)(O)O + [H]	395
C-P	[CH2]C(C)O + O=[P](O)O	399
C-O	C[CH]CP(=O)(O)O + [OH]	405
C-H	CC(O)[CH]P(=O)(O)O + [H]	425
C-H	[CH2]C(O)CP(=O)(O)O + [H]	429
O-H	CC([O])CP(=O)(O)O + [H]	449
O-H	CC(O)CP([O])(=O)O + [H]	482
O-P	CC(O)C[P](=O)O + [OH]	511

## CCC(O)CC(=O)O

bond	radicals formed	enthalpy of homolysis (kJ/mol)
C-C	CC[CH]O + [CH2]C(=O)O	359
C-C	[CH2]C + O=C(O)C[CH]O	362
C-C	[CH3] + [CH2]C(O)CC(=O)O	381
C-H	CC[C](O)CC(=O)O + [H]	394
C-C	[CH2]C(O)CC + O=[C]O	401
C-H	CCC(O)[CH]C(=O)O + [H]	404
C-O	CC[CH]CC(=O)O + [OH]	411
C-H	C[CH]C(O)CC(=O)O + [H]	419
C-H	[CH2]CC(O)CC(=O)O + [H]	425
O-H	CCC([O])CC(=O)O + [H]	453
C-O	CCC(O)C[C]=O + [OH]	462
O-H	CCC(O)CC([O])=O + [H]	465

## CCC(O)CC(=O)OC

bond	radicals formed	enthalpy of homolysis (kJ/mol)
C-C	CC[CH]O + [CH2]C(=O)OC	356
C-C	[CH2]C + COC(=O)C[CH]O	357
C-O	CCC(O)CC([O])=O + [CH3]	371
C-C	[CH3] + [CH2]C(O)CC(=O)OC	377
C-H	CC[C](O)CC(=O)OC + [H]	390
C-C	[CH2]C(O)CC + CO[C]=O	402
C-H	CCC(O)[CH]C(=O)OC + [H]	402
C-O	CC[CH]CC(=O)OC + [OH]	408
C-H	[CH2]OC(=O)CC(O)CC + [H]	416
C-H	C[CH]C(O)CC(=O)OC + [H]	416
C-O	CCC(O)C[C]=O + C[O]	421
C-H	[CH2]CC(O)CC(=O)OC + [H]	422
O-H	CCC([O])CC(=O)OC + [H]	450